# Computed bonds broken and formed (isolated molecules, 298.15 K, bond dissociation enthalpies in kJ/mol, from a machine-learned potential, ±2 kJ/mol)

C#CCCC(N)=S + BrBr -> C#CCBr + NC(=S)CBr: ΔH -8 kJ/mol
  broken: C-C in C#CCCC(N)=S 291, Br-Br in BrBr 192
  formed: C-Br in C#CCBr 237, C-Br in NC(=S)CBr 254

CC(=O)NCC(N)=S + Br -> NC(=S)CBr + CC(N)=O: ΔH 17 kJ/mol
  broken: C-N in CC(=O)NCC(N)=S 373, Br-H in Br 365
  formed: C-Br in NC(=S)CBr 254, N-H in CC(N)=O 467